## Bond dissociation enthalpy by substituent (computed, isolated molecules, 298.15 K, ±0.6 kcal/mol)

{"substituent": "isopropyl", "molecule": "CC(C)c1ccc2ccc(N(C)C)cc2n1", "product": "CC(C)c1c[c]c2ccc(N(C)C)cc2n1 + [H]", "bond_dissociation_enthalpy_kcal_per_mol": 112.0}
{"substituent": "acetamido", "molecule": "CC(=O)Nc1ccc2ccc(N(C)C)cc2n1", "product": "CC(=O)Nc1c[c]c2ccc(N(C)C)cc2n1 + [H]", "bond_dissociation_enthalpy_kcal_per_mol": 112.6}
{"substituent": "mercapto", "molecule": "CN(C)c1ccc2ccc(S)nc2c1", "product": "CN(C)c1ccc2[c]cc(S)nc2c1 + [H]", "bond_dissociation_enthalpy_kcal_per_mol": 112.3}
{"substituent": "carboxy", "molecule": "CN(C)c1ccc2ccc(C(=O)O)nc2c1", "product": "CN(C)c1ccc2[c]cc(C(=O)O)nc2c1 + [H]", "bond_dissociation_enthalpy_kcal_per_mol": 112.7}
{"substituent": "ethyl", "molecule": "CCc1ccc2ccc(N(C)C)cc2n1", "product": "CCc1c[c]c2ccc(N(C)C)cc2n1 + [H]", "bond_dissociation_enthalpy_kcal_per_mol": 111.9}
{"substituent": "acetyl", "molecule": "CC(=O)c1ccc2ccc(N(C)C)cc2n1", "product": "CC(=O)c1c[c]c2ccc(N(C)C)cc2n1 + [H]", "bond_dissociation_enthalpy_kcal_per_mol": 112.2}
{"substituent": "fluoro", "molecule": "CN(C)c1ccc2ccc(F)nc2c1", "product": "CN(C)c1ccc2[c]cc(F)nc2c1 + [H]", "bond_dissociation_enthalpy_kcal_per_mol": 113.0}
{"substituent": "dimethylamino", "molecule": "CN(C)c1ccc2ccc(N(C)C)nc2c1", "product": "CN(C)c1ccc2[c]cc(N(C)C)nc2c1 + [H]", "bond_dissociation_enthalpy_kcal_per_mol": 112.1}
{"substituent": "chloro", "molecule": "CN(C)c1ccc2ccc(Cl)nc2c1", "product": "CN(C)c1ccc2[c]cc(Cl)nc2c1 + [H]", "bond_dissociation_enthalpy_kcal_per_mol": 112.6}
{"substituent": "hydroxy", "molecule": "CN(C)c1ccc2ccc(O)nc2c1", "product": "CN(C)c1ccc2[c]cc(O)nc2c1 + [H]", "bond_dissociation_enthalpy_kcal_per_mol": 112.7}
{"substituent": "cyclopropyl", "molecule": "CN(C)c1ccc2ccc(C3CC3)nc2c1", "product": "CN(C)c1ccc2[c]cc(C3CC3)nc2c1 + [H]", "bond_dissociation_enthalpy_kcal_per_mol": 112.0}
{"substituent": "tert-butyl", "molecule": "CN(C)c1ccc2ccc(C(C)(C)C)nc2c1", "product": "CN(C)c1ccc2[c]cc(C(C)(C)C)nc2c1 + [H]", "bond_dissociation_enthalpy_kcal_per_mol": 111.8}
{"substituent": "amino", "molecule": "CN(C)c1ccc2ccc(N)nc2c1", "product": "CN(C)c1ccc2[c]cc(N)nc2c1 + [H]", "bond_dissociation_enthalpy_kcal_per_mol": 112.3}
{"substituent": "trifluoromethyl", "molecule": "CN(C)c1ccc2ccc(C(F)(F)F)nc2c1", "product": "CN(C)c1ccc2[c]cc(C(F)(F)F)nc2c1 + [H]", "bond_dissociation_enthalpy_kcal_per_mol": 112.7}
{"substituent": "bromo", "molecule": "CN(C)c1ccc2ccc(Br)nc2c1", "product": "CN(C)c1ccc2[c]cc(Br)nc2c1 + [H]", "bond_dissociation_enthalpy_kcal_per_mol": 112.5}
{"substituent": "acetoxy", "molecule": "CC(=O)Oc1ccc2ccc(N(C)C)cc2n1", "product": "CC(=O)Oc1c[c]c2ccc(N(C)C)cc2n1 + [H]", "bond_dissociation_enthalpy_kcal_per_mol": 112.9}
{"substituent": "aminomethyl", "molecule": "CN(C)c1ccc2ccc(CN)nc2c1", "product": "CN(C)c1ccc2[c]cc(CN)nc2c1 + [H]", "bond_dissociation_enthalpy_kcal_per_mol": 112.0}
{"substituent": "vinyl", "molecule": "C=Cc1ccc2ccc(N(C)C)cc2n1", "product": "C=Cc1c[c]c2ccc(N(C)C)cc2n1 + [H]", "bond_dissociation_enthalpy_kcal_per_mol": 112.2}
{"substituent": "methylthio", "molecule": "CSc1ccc2ccc(N(C)C)cc2n1", "product": "CSc1c[c]c2ccc(N(C)C)cc2n1 + [H]", "bond_dissociation_enthalpy_kcal_per_mol": 112.2}
{"substituent": "methyl", "molecule": "Cc1ccc2ccc(N(C)C)cc2n1", "product": "Cc1c[c]c2ccc(N(C)C)cc2n1 + [H]", "bond_dissociation_enthalpy_kcal_per_mol": 112.1}

{"substituent": "4-nitrophenyl", "molecule": "O=CCCc1ccc([N+](=O)[O-])cc1", "product": "[CH2]C=O + [CH2]c1ccc([N+](=O)[O-])cc1", "bond_dissociation_enthalpy_kcal_per_mol": 70.3}
{"substituent": "methylsulfinyl", "molecule": "CS(=O)CCC=O", "product": "[CH2]S(C)=O + [CH2]C=O", "bond_dissociation_enthalpy_kcal_per_mol": 83.4}
{"substituent": "4-pyridyl", "molecule": "O=CCCc1ccncc1", "product": "[CH2]C=O + [CH2]c1ccncc1", "bond_dissociation_enthalpy_kcal_per_mol": 71.6}
{"substituent": "methylsulfonyl", "molecule": "CS(=O)(=O)CCC=O", "product": "[CH2]S(C)(=O)=O + [CH2]C=O", "bond_dissociation_enthalpy_kcal_per_mol": 86.4}
{"substituent": "cyclobutyl", "molecule": "O=CCCC1CCC1", "product": "[CH2]C=O + [CH2]C1CCC1", "bond_dissociation_enthalpy_kcal_per_mol": 81.9}
{"substituent": "2-hydroxyethyl", "molecule": "O=CCCCCO", "product": "[CH2]C=O + [CH2]CCO", "bond_dissociation_enthalpy_kcal_per_mol": 82.8}
{"substituent": "ethynyl", "molecule": "C#CCCC=O", "product": "C#C[CH2] + [CH2]C=O", "bond_dissociation_enthalpy_kcal_per_mol": 72.0}
{"substituent": "carbamoyl", "molecule": "NC(=O)CCC=O", "product": "[CH2]C(N)=O + [CH2]C=O", "bond_dissociation_enthalpy_kcal_per_mol": 81.1}
{"substituent": "formyl", "molecule": "O=CCCC=O", "product": "[CH2]C=O + [CH2]C=O", "bond_dissociation_enthalpy_kcal_per_mol": 77.1}
{"substituent": "nitro", "molecule": "O=CCC[N+](=O)[O-]", "product": "[CH2]C=O + [CH2][N+](=O)[O-]", "bond_dissociation_enthalpy_kcal_per_mol": 83.3}
{"substituent": "H", "molecule": "CCC=O", "product": "[CH3] + [CH2]C=O", "bond_dissociation_enthalpy_kcal_per_mol": 83.5}
{"substituent": "2-thienyl", "molecule": "O=CCCc1cccs1", "product": "[CH2]C=O + [CH2]c1cccs1", "bond_dissociation_enthalpy_kcal_per_mol": 68.1}
{"substituent": "phenyl", "molecule": "O=CCCc1ccccc1", "product": "[CH2]C=O + [CH2]c1ccccc1", "bond_dissociation_enthalpy_kcal_per_mol": 70.8}
{"substituent": "trifluoromethoxy", "molecule": "O=CCCOC(F)(F)F", "product": "[CH2]C=O + [CH2]OC(F)(F)F", "bond_dissociation_enthalpy_kcal_per_mol": 83.5}
{"substituent": "carboxymethyl", "molecule": "O=CCCCC(=O)O", "product": "[CH2]C=O + [CH2]CC(=O)O", "bond_dissociation_enthalpy_kcal_per_mol": 83.6}
{"substituent": "hydroxy", "molecule": "O=CCCO", "product": "[CH2]C=O + [CH2]O", "bond_dissociation_enthalpy_kcal_per_mol": 81.6}
{"substituent": "chloro", "molecule": "O=CCCCl", "product": "[CH2]C=O + [CH2]Cl", "bond_dissociation_enthalpy_kcal_per_mol": 81.2}
{"substituent": "phosphono", "molecule": "O=CCCP(=O)(O)O", "product": "[CH2]C=O + [CH2]P(=O)(O)O", "bond_dissociation_enthalpy_kcal_per_mol": 86.0}
{"substituent": "dimethylphosphino", "molecule": "CP(C)CCC=O", "product": "[CH2]P(C)C + [CH2]C=O", "bond_dissociation_enthalpy_kcal_per_mol": 77.6}
{"substituent": "dimethoxyphosphoryl", "molecule": "COP(=O)(CCC=O)OC", "product": "[CH2]P(=O)(OC)OC + [CH2]C=O", "bond_dissociation_enthalpy_kcal_per_mol": 84.2}

{"substituent": "methylthio", "molecule": "C#Cc1cccc(SC)c1", "product": "C#Cc1c[c]cc(SC)c1 + [H]", "bond_dissociation_enthalpy_kcal_per_mol": 112.9}
{"substituent": "fluoro", "molecule": "C#Cc1cccc(F)c1", "product": "C#Cc1c[c]cc(F)c1 + [H]", "bond_dissociation_enthalpy_kcal_per_mol": 113.3}
{"substituent": "amino", "molecule": "C#Cc1cccc(N)c1", "product": "C#Cc1c[c]cc(N)c1 + [H]", "bond_dissociation_enthalpy_kcal_per_mol": 112.7}
{"substituent": "bromo", "molecule": "C#Cc1cccc(Br)c1", "product": "C#Cc1c[c]cc(Br)c1 + [H]", "bond_dissociation_enthalpy_kcal_per_mol": 113.1}
{"substituent": "benzyl", "molecule": "C#Cc1cccc(Cc2ccccc2)c1", "product": "C#Cc1c[c]cc(Cc2ccccc2)c1 + [H]", "bond_dissociation_enthalpy_kcal_per_mol": 112.7}
{"substituent": "phenyl", "molecule": "C#Cc1cccc(-c2ccccc2)c1", "product": "C#Cc1c[c]cc(-c2ccccc2)c1 + [H]", "bond_dissociation_enthalpy_kcal_per_mol": 112.9}
{"substituent": "acetamido", "molecule": "C#Cc1cccc(NC(C)=O)c1", "product": "C#Cc1c[c]cc(NC(C)=O)c1 + [H]", "bond_dissociation_enthalpy_kcal_per_mol": 112.9}
{"substituent": "methoxycarbonyl", "molecule": "C#Cc1cccc(C(=O)OC)c1", "product": "C#Cc1c[c]cc(C(=O)OC)c1 + [H]", "bond_dissociation_enthalpy_kcal_per_mol": 113.2}
{"substituent": "dimethylamino", "molecule": "C#Cc1cccc(N(C)C)c1", "product": "C#Cc1c[c]cc(N(C)C)c1 + [H]", "bond_dissociation_enthalpy_kcal_per_mol": 112.4}
{"substituent": "isopropyl", "molecule": "C#Cc1cccc(C(C)C)c1", "product": "C#Cc1c[c]cc(C(C)C)c1 + [H]", "bond_dissociation_enthalpy_kcal_per_mol": 112.7}
{"substituent": "acetyl", "molecule": "C#Cc1cccc(C(C)=O)c1", "product": "C#Cc1c[c]cc(C(C)=O)c1 + [H]", "bond_dissociation_enthalpy_kcal_per_mol": 112.9}
{"substituent": "formyl", "molecule": "C#Cc1cccc(C=O)c1", "product": "C#Cc1c[c]cc(C=O)c1 + [H]", "bond_dissociation_enthalpy_kcal_per_mol": 113.1}
{"substituent": "methoxy", "molecule": "C#Cc1cccc(OC)c1", "product": "C#Cc1c[c]cc(OC)c1 + [H]", "bond_dissociation_enthalpy_kcal_per_mol": 112.9}
{"substituent": "aminomethyl", "molecule": "C#Cc1cccc(CN)c1", "product": "C#Cc1c[c]cc(CN)c1 + [H]", "bond_dissociation_enthalpy_kcal_per_mol": 112.6}
{"substituent": "trifluoromethyl", "molecule": "C#Cc1cccc(C(F)(F)F)c1", "product": "C#Cc1c[c]cc(C(F)(F)F)c1 + [H]", "bond_dissociation_enthalpy_kcal_per_mol": 113.5}
{"substituent": "cyano", "molecule": "C#Cc1cccc(C#N)c1", "product": "C#Cc1c[c]cc(C#N)c1 + [H]", "bond_dissociation_enthalpy_kcal_per_mol": 113.6}
{"substituent": "cyclopropyl", "molecule": "C#Cc1cccc(C2CC2)c1", "product": "C#Cc1c[c]cc(C2CC2)c1 + [H]", "bond_dissociation_enthalpy_kcal_per_mol": 112.7}
{"substituent": "H", "molecule": "C#Cc1ccccc1", "product": "C#Cc1c[c]ccc1 + [H]", "bond_dissociation_enthalpy_kcal_per_mol": 112.9}
{"substituent": "nitro", "molecule": "C#Cc1cccc([N+](=O)[O-])c1", "product": "C#Cc1c[c]cc([N+](=O)[O-])c1 + [H]", "bond_dissociation_enthalpy_kcal_per_mol": 113.7}
{"substituent": "acetoxy", "molecule": "C#Cc1cccc(OC(C)=O)c1", "product": "C#Cc1c[c]cc(OC(C)=O)c1 + [H]", "bond_dissociation_enthalpy_kcal_per_mol": 113.2}